Bond strengths (computed, isolated molecules, 298.15 K, some bonds left out, machine-learned potential, ±0.5 kcal/mol)

COc1cccc(N)n1

bond: radicals formed; bond dissociation enthalpy (kcal/mol)
C-O: methyl radical ([CH3]) + Nc1cccc([O])n1; 69.0
N-H: COc1cccc([NH])n1 + hydrogen atom ([H]); 92.7
C-H: [CH2]Oc1cccc(N)n1 + hydrogen atom ([H]); 98.1
C-O: methoxy radical (C[O]) + Nc1ccc[c]n1; 104.2
C-N: COc1ccc[c]n1 + amino radical ([NH2]); 105.2
C-H: COc1c[c]cc(N)n1 + hydrogen atom ([H]); 112.3
C-H: COc1cc[c]c(N)n1 + hydrogen atom ([H]); 114.7
C-H: COc1[c]ccc(N)n1 + hydrogen atom ([H]); 116.0

N#CCC1C(=O)OCC1Oc1ccccc1

C-O: N#CCC1[CH]COC1=O + phenoxy radical ([O]c1ccccc1); 67.2
C-C: [CH2]C#N + O=C1[CH]C(Oc2ccccc2)CO1; 80.6
C-H: N#C[CH]C1C(=O)OCC1Oc1ccccc1 + hydrogen atom ([H]); 94.5
C-H: N#CC[C]1C(=O)OCC1Oc1ccccc1 + hydrogen atom ([H]); 95.4
C-H: N#CCC1[C](Oc2ccccc2)COC1=O + hydrogen atom ([H]); 97.3
C-H: N#CCC1C(=O)O[CH]C1Oc1ccccc1 + hydrogen atom ([H]); 98.1
C-O: N#CCC1C(=O)OCC1[O] + phenyl radical ([c]1ccccc1); 104.0
C-H: N#CCC1C(=O)OCC1Oc1c[c]ccc1 + hydrogen atom ([H]); 113.0
C-H: N#CCC1C(=O)OCC1Oc1[c]cccc1 + hydrogen atom ([H]); 113.3
C-H: N#CCC1C(=O)OCC1Oc1cc[c]cc1 + hydrogen atom ([H]); 113.7
C-C: [C]#N + [CH2]C1C(=O)OCC1Oc1ccccc1; 121.1

CC(=O)Nc1cccc(NCC(C)C)c1

C-N: CC(=O)Nc1cccc([NH])c1 + [CH2]C(C)C; 74.6
C-C: [CH2]Nc1cccc(NC(C)=O)c1 + isopropyl radical (C[CH]C); 79.8
C-N: acetyl radical (C[C]=O) + CC(C)CNc1cccc([NH])c1; 83.4
C-C: methyl radical ([CH3]) + CC(C)CNc1cccc(N[C]=O)c1; 87.6
C-C: C[CH]CNc1cccc(NC(C)=O)c1 + methyl radical ([CH3]); 89.1
N-H: CC(=O)Nc1cccc([N]CC(C)C)c1 + hydrogen atom ([H]); 89.3
C-H: CC(=O)Nc1cccc(N[CH]C(C)C)c1 + hydrogen atom ([H]); 91.6
N-H: CC(=O)[N]c1cccc(NCC(C)C)c1 + hydrogen atom ([H]); 95.6
C-H: C[C](C)CNc1cccc(NC(C)=O)c1 + hydrogen atom ([H]); 97.0
C-H: [CH2]C(=O)Nc1cccc(NCC(C)C)c1 + hydrogen atom ([H]); 98.4
C-N: CC(=O)Nc1c[c]ccc1 + CC(C)C[NH]; 101.4
C-H: [CH2]C(C)CNc1cccc(NC(C)=O)c1 + hydrogen atom ([H]); 101.6
C-N: CC([NH])=O + CC(C)CNc1c[c]ccc1; 110.5
C-H: CC(=O)Nc1[c]c(NCC(C)C)ccc1 + hydrogen atom ([H]); 112.1
C-H: CC(=O)Nc1c[c]cc(NCC(C)C)c1 + hydrogen atom ([H]); 112.5
C-H: CC(=O)Nc1cc[c]c(NCC(C)C)c1 + hydrogen atom ([H]); 113.8
C-H: CC(=O)Nc1[c]ccc(NCC(C)C)c1 + hydrogen atom ([H]); 114.1

CON1CC1OC(C)=O

N-O: methoxy radical (C[O]) + CC(=O)OC1C[N]1; 55.9
C-O: methyl radical ([CH3]) + CC(=O)OC1CN1[O]; 69.4
C-O: CON1[CH]C1 + CC([O])=O; 95.6
C-C: CON1CC1O[C]=O + methyl radical ([CH3]); 95.7
C-H: [CH2]C(=O)OC1CN1OC + hydrogen atom ([H]); 98.6
C-H: [CH2]ON1CC1OC(C)=O + hydrogen atom ([H]); 98.6
C-H: CON1[CH]C1OC(C)=O + hydrogen atom ([H]); 105.2
C-H: CON1C[C]1OC(C)=O + hydrogen atom ([H]); 107.7

O=C(O)Cc1ccon1

C-C: O=[C]O + [CH2]c1ccon1; 82.7
C-H: O=C(O)[CH]c1ccon1 + hydrogen atom ([H]); 87.0
C-C: [CH2]C(=O)O + [c]1ccon1; 104.2
C-O: O=[C]Cc1ccon1 + hydroxyl radical ([OH]); 109.6
O-H: [O]C(=O)Cc1ccon1 + hydrogen atom ([H]); 110.4
C-H: O=C(O)Cc1c[c]on1 + hydrogen atom ([H]); 118.8
C-H: O=C(O)Cc1[c]con1 + hydrogen atom ([H]); 122.0

CN=C(C)CC1CCC1

C-N: methyl radical ([CH3]) + CC(=[N])CC1CCC1; 71.9
C-C: [CH2]C(C)=NC + [CH]1CCC1; 79.8
C-C: C[C]=NC + [CH2]C1CCC1; 85.6
C-C: CN=[C]CC1CCC1 + methyl radical ([CH3]); 86.9
C-H: CN=C(C)[CH]C1CCC1 + hydrogen atom ([H]); 87.5
C-H: [CH2]N=C(C)CC1CCC1 + hydrogen atom ([H]); 87.7
C-H: [CH2]C(CC1CCC1)=NC + hydrogen atom ([H]); 91.8
C-H: CN=C(C)C[C]1CCC1 + hydrogen atom ([H]); 98.4
C-H: CN=C(C)CC1C[CH]C1 + hydrogen atom ([H]); 99.8
C-H: CN=C(C)CC1[CH]CC1 + hydrogen atom ([H]); 100.2

Oc1ncnnc1C#CC1COc2ccccc2C1

C-H: Oc1ncnnc1C#C[C]1COc2ccccc2C1 + hydrogen atom ([H]); 85.8
C-H: Oc1ncnnc1C#CC1[CH]c2ccccc2OC1 + hydrogen atom ([H]); 87.5
C-H: Oc1ncnnc1C#CC1[CH]Oc2ccccc2C1 + hydrogen atom ([H]); 96.4
O-H: [O]c1ncnnc1C#CC1COc2ccccc2C1 + hydrogen atom ([H]); 98.0
C-H: Oc1n[c]nnc1C#CC1COc2ccccc2C1 + hydrogen atom ([H]); 109.6
C-H: Oc1ncnnc1C#CC1COc2ccc[c]c2C1 + hydrogen atom ([H]); 112.1
C-H: Oc1ncnnc1C#CC1COc2c[c]ccc2C1 + hydrogen atom ([H]); 112.9
C-H: Oc1ncnnc1C#CC1COc2cc[c]cc2C1 + hydrogen atom ([H]); 113.5
C-O: hydroxyl radical ([OH]) + C(#CC1COc2ccccc2C1)c1[c]ncnn1; 114.4
C-H: Oc1ncnnc1C#CC1COc2[c]cccc2C1 + hydrogen atom ([H]); 114.7
C-C: [C]#Cc1nncnc1O + [CH]1COc2ccccc2C1; 126.8
C-C: Oc1[c]nncn1 + [C]#CC1COc2ccccc2C1; 134.5

Cc1ccc2cccnc2c1

C-H: [CH2]c1ccc2cccnc2c1 + hydrogen atom ([H]); 89.1
C-C: methyl radical ([CH3]) + [c]1ccc2cccnc2c1; 103.7
C-H: Cc1ccc2cc[c]nc2c1 + hydrogen atom ([H]); 106.0
C-H: Cc1ccc2[c]ccnc2c1 + hydrogen atom ([H]); 112.3
C-H: Cc1c[c]c2cccnc2c1 + hydrogen atom ([H]); 112.7
C-H: Cc1[c]cc2cccnc2c1 + hydrogen atom ([H]); 112.8
C-H: Cc1ccc2c[c]cnc2c1 + hydrogen atom ([H]); 113.4
C-H: Cc1[c]c2ncccc2cc1 + hydrogen atom ([H]); 114.9